**Enthalpies of homolysis, computed (gas phase, 298.15 K, some bonds left out, machine-learned potential, ±0.02 eV)**

CC(=O)Cc1ccc([N+](=O)[O-])s1

bond: radicals formed | enthalpy of homolysis (eV)
C-C: methyl radical, [CH3] + O=[C]Cc1ccc([N+](=O)[O-])s1 | 3.698
C-C: acetyl radical, C[C]=O + [CH2]c1ccc([N+](=O)[O-])s1 | 2.874
C-C: [CH2]C(C)=O + O=[N+]([O-])c1cc[c]s1 | 4.391
C-H: [CH2]C(=O)Cc1ccc([N+](=O)[O-])s1 + hydrogen atom, [H] | 4.175
C-H: CC(=O)[CH]c1ccc([N+](=O)[O-])s1 + hydrogen atom, [H] | 3.456
C-H: CC(=O)Cc1[c]cc([N+](=O)[O-])s1 + hydrogen atom, [H] | 5.035
C-H: CC(=O)Cc1c[c]c([N+](=O)[O-])s1 + hydrogen atom, [H] | 5.130
C-N: CC(=O)Cc1cc[c]s1 + O=[N+][O-] | 3.220

N=C(N)CBr

C-N: N=[C]CBr + amino radical, [NH2] | 4.295
C-C: N=[C]N + [CH2]Br | 3.842
C-Br: [CH2]C(=N)N + bromine atom, [Br] | 2.733
N-H: [N]=C(N)CBr + hydrogen atom, [H] | 4.182
N-H: [NH]C(=N)CBr + hydrogen atom, [H] | 4.385
C-H: N=C(N)[CH]Br + hydrogen atom, [H] | 3.972

C=C(CF)COC=CC(C)C

C-C: C=[C]COC=CC(C)C + [CH2]F | 4.403
C-F: [CH2]C(=C)COC=CC(C)C + fluorine atom, [F] | 4.286
C-C: C=[C]CF + [CH2]OC=CC(C)C | 4.261
C-O: [CH2]C(=C)CF + CC(C)C=C[O] | 2.116
C-O: C=C(C[O])CF + [CH]=CC(C)C | 4.336
C-C: [CH]=COCC(=C)CF + isopropyl radical, C[CH]C | 4.324
C-C: C=C(CF)COC=C[CH]C + methyl radical, [CH3] | 3.199
C-H: [CH]=C(CF)COC=CC(C)C + hydrogen atom, [H] | 4.876
C-H: C=C([CH]F)COC=CC(C)C + hydrogen atom, [H] | 3.756
C-H: C=C([CH]OC=CC(C)C)CF + hydrogen atom, [H] | 3.649
C-H: C=C(CF)CO[C]=CC(C)C + hydrogen atom, [H] | 4.721
C-H: C=C(CF)COC=[C]C(C)C + hydrogen atom, [H] | 4.761
C-H: C=C(CF)COC=C[C](C)C + hydrogen atom, [H] | 3.645
C-H: [CH2]C(C)C=COCC(=C)CF + hydrogen atom, [H] | 4.423

CN(C)CC(=O)N(C)C

C-N: methyl radical, [CH3] + C[N]CC(=O)N(C)C | 3.410
C-N: C[N]C + [CH2]C(=O)N(C)C | 3.292
C-C: [CH2]N(C)C + CN(C)[C]=O | 3.301
C-N: CN(C)C[C]=O + C[N]C | 3.859
C-N: C[N]C(=O)CN(C)C + methyl radical, [CH3] | 3.861
C-H: [CH2]N(C)CC(=O)N(C)C + hydrogen atom, [H] | 4.021
C-H: CN(C)[CH]C(=O)N(C)C + hydrogen atom, [H] | 3.654
C-H: [CH2]N(C)C(=O)CN(C)C + hydrogen atom, [H] | 4.012

CC(=O)C=Cc1cccc(OC(C)=O)c1

C-C: methyl radical, [CH3] + CC(=O)Oc1cccc(C=C[C]=O)c1 | 3.649
C-C: acetyl radical, C[C]=O + [CH]=Cc1cccc(OC(C)=O)c1 | 4.191
C-C: [CH]=CC(C)=O + CC(=O)Oc1c[c]ccc1 | 5.079
C-O: CC(=O)C=Cc1c[c]ccc1 + CC([O])=O | 4.333
C-O: CC(=O)C=Cc1cccc([O])c1 + acetyl radical, C[C]=O | 3.324
C-C: CC(=O)C=Cc1cccc(O[C]=O)c1 + methyl radical, [CH3] | 4.053
C-H: [CH2]C(=O)C=Cc1cccc(OC(C)=O)c1 + hydrogen atom, [H] | 4.155
C-H: CC(=O)[C]=Cc1cccc(OC(C)=O)c1 + hydrogen atom, [H] | 4.776
C-H: CC(=O)C=[C]c1cccc(OC(C)=O)c1 + hydrogen atom, [H] | 4.465
C-H: CC(=O)C=Cc1[c]ccc(OC(C)=O)c1 + hydrogen atom, [H] | 4.907
C-H: CC(=O)C=Cc1c[c]cc(OC(C)=O)c1 + hydrogen atom, [H] | 4.906
C-H: CC(=O)C=Cc1cc[c]c(OC(C)=O)c1 + hydrogen atom, [H] | 4.991
C-H: [CH2]C(=O)Oc1cccc(C=CC(C)=O)c1 + hydrogen atom, [H] | 4.270
C-H: CC(=O)C=Cc1[c]c(OC(C)=O)ccc1 + hydrogen atom, [H] | 4.900

O=C(O)CNc1cccc(F)c1

C-O: O=[C]CNc1cccc(F)c1 + hydroxyl radical, [OH] | 4.774
C-C: O=[C]O + [CH2]Nc1cccc(F)c1 | 3.633
C-N: [CH2]C(=O)O + [NH]c1cccc(F)c1 | 3.043
C-N: [NH]CC(=O)O + Fc1c[c]ccc1 | 4.399
C-F: O=C(O)CNc1c[c]ccc1 + fluorine atom, [F] | 5.497
C-H: O=C(O)[CH]Nc1cccc(F)c1 + hydrogen atom, [H] | 3.426
N-H: O=C(O)C[N]c1cccc(F)c1 + hydrogen atom, [H] | 3.871
C-H: O=C(O)CNc1[c]ccc(F)c1 + hydrogen atom, [H] | 4.938
C-H: O=C(O)CNc1c[c]cc(F)c1 + hydrogen atom, [H] | 4.893
C-H: O=C(O)CNc1cc[c]c(F)c1 + hydrogen atom, [H] | 5.044
C-H: O=C(O)CNc1[c]c(F)ccc1 + hydrogen atom, [H] | 5.009

CC(=O)Nc1cccc2cc(C)[nH]c12

C-C: methyl radical, [CH3] + Cc1cc2cccc(N[C]=O)c2[nH]1 | 3.877
C-N: acetyl radical, C[C]=O + Cc1cc2cccc([NH])c2[nH]1 | 3.476
C-N: CC([NH])=O + Cc1cc2ccc[c]c2[nH]1 | 4.908
C-C: CC(=O)Nc1cccc2c[c][nH]c12 + methyl radical, [CH3] | 4.820
C-H: [CH2]C(=O)Nc1cccc2cc(C)[nH]c12 + hydrogen atom, [H] | 4.243
N-H: CC(=O)[N]c1cccc2cc(C)[nH]c12 + hydrogen atom, [H] | 3.962
C-H: CC(=O)Nc1[c]ccc2cc(C)[nH]c12 + hydrogen atom, [H] | 4.915
C-H: CC(=O)Nc1c[c]cc2cc(C)[nH]c12 + hydrogen atom, [H] | 4.912
C-H: CC(=O)Nc1cc[c]c2cc(C)[nH]c12 + hydrogen atom, [H] | 4.926
C-H: CC(=O)Nc1cccc2[c]c(C)[nH]c12 + hydrogen atom, [H] | 5.197
C-H: [CH2]c1cc2cccc(NC(C)=O)c2[nH]1 + hydrogen atom, [H] | 3.797

CP(C)c1ccnnn1

C-P: methyl radical, [CH3] + C[P]c1ccnnn1 | 3.086
C-P: C[P]C + [c]1ccnnn1 | 3.514
C-H: [CH2]P(C)c1ccnnn1 + hydrogen atom, [H] | 4.237
C-H: CP(C)c1[c]cnnn1 + hydrogen atom, [H] | 4.832
C-H: CP(C)c1c[c]nnn1 + hydrogen atom, [H] | 4.632